## Calculated tautomeric equilibria (isolated molecules, 298.15 K, ±0.5 to 1 kcal/mol)

{"tautomer_a": "Cc1cc(C=NO)c(Br)c2cncc(NC(=O)c3cccnc3)c12", "tautomer_b": "Cc1cc(CN=O)c(Br)c2cncc(N=C(O)c3cccnc3)c12", "delta_h_a_to_b_kcal_per_mol": 23.7, "delta_g_a_to_b_kcal_per_mol": 23.6, "b_at_equilibrium": "<1"}
{"tautomer_a": "Cc1cc(C=NO)c(Br)c2cncc(NC(=O)c3cccnc3)c12", "tautomer_b": "Cc1cc(CN=O)c(Br)c2cncc(NC(=O)c3cccnc3)c12", "delta_h_a_to_b_kcal_per_mol": 17.2, "delta_g_a_to_b_kcal_per_mol": 17.2, "b_at_equilibrium": "<1"}
{"tautomer_a": "Cc1cc(C=NO)c(Br)c2cncc(NC(=O)c3cccnc3)c12", "tautomer_b": "Cc1cc(C=NO)c(Br)c2cncc(N=C(O)c3cccnc3)c12", "delta_h_a_to_b_kcal_per_mol": 5.6, "delta_g_a_to_b_kcal_per_mol": 5.7, "b_at_equilibrium": "<1"}
{"tautomer_a": "CC(=O)NC(=O)NC(N)=O", "tautomer_b": "C=C(O)NC(O)=NC(N)=O", "delta_h_a_to_b_kcal_per_mol": 27.2, "delta_g_a_to_b_kcal_per_mol": 28.4, "b_at_equilibrium": "<1"}
{"tautomer_a": "CC(=O)NC(=O)NC(N)=O", "tautomer_b": "CC(=O)NC(=O)N=C(N)O", "delta_h_a_to_b_kcal_per_mol": 12.3, "delta_g_a_to_b_kcal_per_mol": 13.0, "b_at_equilibrium": "<1"}
{"tautomer_a": "CC(=O)NC(=O)NC(N)=O", "tautomer_b": "C=C(O)N=C(O)N=C(N)O", "delta_h_a_to_b_kcal_per_mol": 43.1, "delta_g_a_to_b_kcal_per_mol": 44.2, "b_at_equilibrium": "<1"}
{"tautomer_a": "CC(=O)NC(=O)NC(N)=O", "tautomer_b": "CC(=O)N=C(O)N=C(N)O", "delta_h_a_to_b_kcal_per_mol": 17.5, "delta_g_a_to_b_kcal_per_mol": 18.4, "b_at_equilibrium": "<1"}